Electron affinities of radicals, computed (gas phase, 298.15 K, ±0.5 kcal/mol)

| radical | anion | electron affinity (kcal/mol) |
| --- | --- | --- |
| CC(C)C[N]S(C)(=O)=O | CC(C)C[N-]S(C)(=O)=O | 66.8 |
| [CH2]S(=O)(=O)NCC(C)C | [CH2-]S(=O)(=O)NCC(C)C | 49.4 |
| [CH2]C(=O)c1nc2ccc(C(C)C)cc2[nH]1 | [CH2-]C(=O)c1nc2ccc(C(C)C)cc2[nH]1 | 55.9 |
| CC(=O)C1=Nc2ccc(C(C)C)cc2[N]1 | CC(=O)c1nc2ccc(C(C)C)cc2[n-]1 | 79.9 |
| COC(=O)c1nc([NH])cs1 | COC(=O)c1nc([NH-])cs1 | 44.0 |
| [CH2]C(=O)NCC(=O)C=CCCO | [CH2-]C(=O)NCC(=O)C=CCCO | 54.9 |
| CC(=O)[N]CC(=O)C=CCCO | CC(=O)[N-]CC(=O)C=CCCO | 81.1 |
| CC(=O)N[CH]C(=O)C=CCCO | CC(=O)N[CH-]C(=O)C=CCCO | 55.4 |
| CC(=O)NCC(=O)C=CCC[O] | CC(=O)NCC(=O)C=CCC[O-] | 57.4 |
| [CH2]C(=O)c1nc(N)cc(CN)n1 | [CH2-]C(=O)c1nc(N)cc(CN)n1 | 45.4 |
| CC(=O)c1nc([NH])cc(CN)n1 | CC(=O)c1nc([NH-])cc(CN)n1 | 69.8 |
| CC(=O)c1nc(N)cc(C[NH])n1 | CC(=O)c1nc(N)cc(C[NH-])n1 | 32.5 |